# Computed conformers (isolated molecules, atoms numbered as in the SMILES, hydrogens last, machine-learned potential, ±0.1 kcal/mol)

## O=C(Nc1cn[nH]n1)[C@@H]1C[C@H]2CCCC[C@H]21

| conformer | shape | ΔE (kcal/mol) |
| --- | --- | --- |
| 1 | O1-C2-N3-C4 2°; C2-N3-C4-C5 -2°; O1-C2-C9-C10 15° | 0.00 |
| 2 | O1-C2-N3-C4 3°; C2-N3-C4-C5 -3°; O1-C2-C9-C10 10° | 0.02 |
| 3 | O1-C2-N3-C4 -2°; C2-N3-C4-C5 2°; O1-C2-C9-C10 82° | 0.26 |
| 4 | O1-C2-N3-C4 -1°; C2-N3-C4-C5 1°; O1-C2-C9-C10 177° | 1.60 |
| 5 | O1-C2-N3-C4 0°; C2-N3-C4-C5 -1°; O1-C2-C9-C10 35° | 1.69 |

## O=C(Nc1cn[nH]n1)[C@@H]1C[N@]1COc1ccc2nnsc2c1

| conformer | shape | ΔE (kcal/mol) |
| --- | --- | --- |
| 1 | O1-C2-N3-C4 -7°; C2-N3-C4-C5 10°; O1-C2-C9-C10 136°; C10-N11-C12-O13 -24°; N11-C12-O13-C14 -161° | 0.00 |
| 2 | O1-C2-N3-C4 -2°; C2-N3-C4-C5 2°; O1-C2-C9-C10 31°; C10-N11-C12-O13 131°; N11-C12-O13-C14 -74° | 0.48 |
| 3 | O1-C2-N3-C4 -2°; C2-N3-C4-C5 1°; O1-C2-C9-C10 27°; C10-N11-C12-O13 105°; N11-C12-O13-C14 -180° | 0.67 |
| 4 | O1-C2-N3-C4 -6°; C2-N3-C4-C5 4°; O1-C2-C9-C10 139°; C10-N11-C12-O13 -24°; N11-C12-O13-C14 91° | 1.25 |
| 5 | O1-C2-N3-C4 1°; C2-N3-C4-C5 -1°; O1-C2-C9-C10 131°; C10-N11-C12-O13 85°; N11-C12-O13-C14 78° | 2.88 |